# Electron affinities of radicals (calculated, gas phase, 298.15 K, ±0.6 kcal/mol)

radical                            anion                               electron affinity (kcal/mol)
[CH2]C(=O)NN1CCN(N(C)C)CC1         [CH2-]C(=O)NN1CCN(N(C)C)CC1         39.1
CC(=O)[N]N1CCN(N(C)C)CC1           CC(=O)[N-]N1CCN(N(C)C)CC1           44.8
C#Cc1ccc([N]Cc2ccc3ncncc3n2)cc1    C#Cc1ccc([N-]Cc2ccc3ncncc3n2)cc1    56.0
[CH2]C(=O)OCNS(=O)(=O)c1cccc(C)c1  [CH2-]C(=O)OCNS(=O)(=O)c1cccc(C)c1  58.3
[C]#Cc1ccc(NCc2ccc3ncncc3n2)cc1    [C-]#Cc1ccc(NCc2ccc3ncncc3n2)cc1    67.5
[O]CC(CO)c1ccc(C(F)(F)F)cc1        [O-]CC(CO)c1ccc(C(F)(F)F)cc1        69.6
CC(=O)OC[N]S(=O)(=O)c1cccc(C)c1    CC(=O)OC[N-]S(=O)(=O)c1cccc(C)c1    82.7